## Reaction enthalpies from bond strengths, computed (gas phase, 298.15 K, bond dissociation enthalpies in kcal/mol, ±0.4 kcal/mol)

O=C(O)OCCCl + [H][H] (hydrogen) -> OCCCl + O=CO (formic acid): ΔH 0.2 kcal/mol
  broken: O-C in O=C(O)OCCCl 101.2, H-H in [H][H] (hydrogen) 104.1
  formed: O-H in OCCCl 106.7, C-H in O=CO (formic acid) 98.4